Computed electron affinities of radicals (isolated molecules, 298.15 K, from a machine-learned potential, ±2 kJ/mol)

radical: anion; electron affinity (kJ/mol)
C=CC=CC=CC[NH]: C=CC=CC=CC[NH-]; 116
[CH2]S(=O)C=CC=CC=C: C=CC=CC=CS([CH2-])=O; 191
C=CC=CC=Cc1ccc([NH])cc1: C=CC=CC=Cc1ccc([NH-])cc1; 201